**Bond dissociation enthalpies, computed (isolated molecules, 298.15 K, some bonds left out, ±2 kJ/mol)**

**O=C(O)C(O)S**

bond: radicals formed; bond dissociation enthalpy (kJ/mol)
- C-O: O=[C]C(O)S + hydroxyl radical ([OH]); 459.7
- C-C: O=[C]O + O[CH]S; 350.8
- C-O: O=C(O)[CH]S + hydroxyl radical ([OH]); 332.3
- C-S: O=C(O)[CH]O + sulfanyl radical ([SH]); 243.6
- C-H: O=C(O)[C](O)S + hydrogen atom ([H]); 342.0
- O-H: [O]C(S)C(=O)O + hydrogen atom ([H]); 447.0
- S-H: O=C(O)C(O)[S] + hydrogen atom ([H]); 370.2

**CC(C)CC(C)CO**

- C-C: methyl radical ([CH3]) + C[CH]CC(C)CO; 367.8
- C-C: isopropyl radical (C[CH]C) + [CH2]C(C)CO; 363.3
- C-C: [CH2]C(C)C + C[CH]CO; 366.4
- C-C: CC(C)C[CH]CO + methyl radical ([CH3]); 369.5
- C-C: C[CH]CC(C)C + [CH2]O; 353.3
- C-O: [CH2]C(C)CC(C)C + hydroxyl radical ([OH]); 394.9
- C-H: [CH2]C(C)CC(C)CO + hydrogen atom ([H]); 426.2
- C-H: C[C](C)CC(C)CO + hydrogen atom ([H]); 404.1
- C-H: CC(C)[CH]C(C)CO + hydrogen atom ([H]); 412.9
- C-H: C[C](CO)CC(C)C + hydrogen atom ([H]); 403.3
- C-H: [CH2]C(CO)CC(C)C + hydrogen atom ([H]); 423.0
- C-H: CC(C)CC(C)[CH]O + hydrogen atom ([H]); 398.8
- O-H: CC(C)CC(C)C[O] + hydrogen atom ([H]); 436.7

**NCCC(CC=O)c1ccc(F)cc1**

- C-N: amino radical ([NH2]) + [CH2]CC(CC=O)c1ccc(F)cc1; 358.4
- C-C: [CH2]N + [CH2]C(CC=O)c1ccc(F)cc1; 344.8
- C-C: [CH2]CN + O=CC[CH]c1ccc(F)cc1; 326.0
- C-C: NCC[CH]c1ccc(F)cc1 + [CH2]C=O; 293.8
- C-C: [CH2]C(CCN)c1ccc(F)cc1 + formyl radical ([CH]=O); 346.7
- C-C: NCC[CH]CC=O + Fc1cc[c]cc1; 423.4
- C-F: NCCC(CC=O)c1cc[c]cc1 + fluorine atom ([F]); 529.2
- N-H: [NH]CCC(CC=O)c1ccc(F)cc1 + hydrogen atom ([H]); 414.2
- C-H: N[CH]CC(CC=O)c1ccc(F)cc1 + hydrogen atom ([H]); 379.4
- C-H: NC[CH]C(CC=O)c1ccc(F)cc1 + hydrogen atom ([H]); 417.0
- C-H: NCC[C](CC=O)c1ccc(F)cc1 + hydrogen atom ([H]); 366.5
- C-H: NCCC([CH]C=O)c1ccc(F)cc1 + hydrogen atom ([H]); 380.5
- C-H: NCCC(C[C]=O)c1ccc(F)cc1 + hydrogen atom ([H]); 369.7
- C-H: NCCC(CC=O)c1[c]cc(F)cc1 + hydrogen atom ([H]); 465.3
- C-H: NCCC(CC=O)c1c[c]c(F)cc1 + hydrogen atom ([H]); 477.5

**CS(=O)(=O)c1ccc(O)c(-c2ccccc2)c1**

- C-S: methyl radical ([CH3]) + O=[S](=O)c1ccc(O)c(-c2ccccc2)c1; 300.1
- C-S: C[S](=O)=O + Oc1cc[c]cc1-c1ccccc1; 356.6
- C-O: CS(=O)(=O)c1cc[c]c(-c2ccccc2)c1 + hydroxyl radical ([OH]); 472.8
- C-C: CS(=O)(=O)c1c[c]c(O)cc1 + phenyl radical ([c]1ccccc1); 501.8
- C-H: [CH2]S(=O)(=O)c1ccc(O)c(-c2ccccc2)c1 + hydrogen atom ([H]); 435.4
- C-H: CS(=O)(=O)c1[c]cc(O)c(-c2ccccc2)c1 + hydrogen atom ([H]); 479.8
- C-H: CS(=O)(=O)c1c[c]c(O)c(-c2ccccc2)c1 + hydrogen atom ([H]); 482.1
- O-H: CS(=O)(=O)c1ccc([O])c(-c2ccccc2)c1 + hydrogen atom ([H]); 377.7
- C-H: CS(=O)(=O)c1ccc(O)c(-c2[c]cccc2)c1 + hydrogen atom ([H]); 466.2
- C-H: CS(=O)(=O)c1ccc(O)c(-c2c[c]ccc2)c1 + hydrogen atom ([H]); 472.5
- C-H: CS(=O)(=O)c1ccc(O)c(-c2cc[c]cc2)c1 + hydrogen atom ([H]); 473.6
- C-H: CS(=O)(=O)c1[c]c(-c2ccccc2)c(O)cc1 + hydrogen atom ([H]); 479.3

**C=CCC(C=C)NC=Cc1ccc(F)cc1**

- C-C: vinyl radical ([CH]=C) + [CH2]C(C=C)NC=Cc1ccc(F)cc1; 427.8
- C-C: allyl radical ([CH2]C=C) + C=C[CH]NC=Cc1ccc(F)cc1; 223.8
- C-C: C=CC[CH]NC=Cc1ccc(F)cc1 + vinyl radical ([CH]=C); 383.9
- C-N: C=C[CH]CC=C + [NH]C=Cc1ccc(F)cc1; 222.3
- C-N: C=CCC([NH])C=C + [CH]=Cc1ccc(F)cc1; 422.7
- C-C: [CH]=CNC(C=C)CC=C + Fc1cc[c]cc1; 499.6
- C-F: C=CCC(C=C)NC=Cc1cc[c]cc1 + fluorine atom ([F]); 528.3
- C-H: [CH]=CCC(C=C)NC=Cc1ccc(F)cc1 + hydrogen atom ([H]); 466.3
- C-H: C=[C]CC(C=C)NC=Cc1ccc(F)cc1 + hydrogen atom ([H]); 452.4
- C-H: C=C[CH]C(C=C)NC=Cc1ccc(F)cc1 + hydrogen atom ([H]); 366.1
- C-H: C=CC[C](C=C)NC=Cc1ccc(F)cc1 + hydrogen atom ([H]); 330.3
- C-H: C=[C]C(CC=C)NC=Cc1ccc(F)cc1 + hydrogen atom ([H]); 450.9
- C-H: [CH]=CC(CC=C)NC=Cc1ccc(F)cc1 + hydrogen atom ([H]); 468.0
- N-H: C=CCC(C=C)[N]C=Cc1ccc(F)cc1 + hydrogen atom ([H]); 338.2
- C-H: C=CCC(C=C)N[C]=Cc1ccc(F)cc1 + hydrogen atom ([H]); 442.9
- C-H: C=CCC(C=C)NC=[C]c1ccc(F)cc1 + hydrogen atom ([H]); 442.7
- C-H: C=CCC(C=C)NC=Cc1[c]cc(F)cc1 + hydrogen atom ([H]); 472.9
- C-H: C=CCC(C=C)NC=Cc1c[c]c(F)cc1 + hydrogen atom ([H]); 480.0

**Cc1cocc1S(C)(=O)=O**

- C-C: methyl radical ([CH3]) + CS(=O)(=O)c1[c]coc1; 474.1
- C-S: Cc1[c]coc1 + C[S](=O)=O; 375.0
- C-S: Cc1cocc1[S](=O)=O + methyl radical ([CH3]); 304.7
- C-H: [CH2]c1cocc1S(C)(=O)=O + hydrogen atom ([H]); 381.9
- C-H: Cc1[c]occ1S(C)(=O)=O + hydrogen atom ([H]); 504.5
- C-H: Cc1co[c]c1S(C)(=O)=O + hydrogen atom ([H]); 508.9
- C-H: [CH2]S(=O)(=O)c1cocc1C + hydrogen atom ([H]); 436.1

**C=CCSc1nnco1**

- C-C: vinyl radical ([CH]=C) + [CH2]Sc1nnco1; 401.8
- C-S: allyl radical ([CH2]C=C) + [S]c1nnco1; 240.2
- C-S: C=CC[S] + [c]1nnco1; 407.1
- C-H: [CH]=CCSc1nnco1 + hydrogen atom ([H]); 466.4
- C-H: C=[C]CSc1nnco1 + hydrogen atom ([H]); 457.0
- C-H: C=C[CH]Sc1nnco1 + hydrogen atom ([H]); 351.7
- C-H: C=CCSc1nn[c]o1 + hydrogen atom ([H]); 506.0

**O=NC([SiH3])CC1CCC1**

- C-N: [N]=O + [SiH3][CH]CC1CCC1; 156.5
- C-Si: O=N[CH]CC1CCC1 + [SiH3]; 227.5
- C-C: O=N[CH][SiH3] + [CH2]C1CCC1; 239.3
- C-C: [CH2]C([SiH3])N=O + [CH]1CCC1; 366.3
- C-H: O=N[C]([SiH3])CC1CCC1 + hydrogen atom ([H]); 281.5
- Si-H: O=NC([SiH2])CC1CCC1 + hydrogen atom ([H]); 383.5
- C-H: O=NC([SiH3])[CH]C1CCC1 + hydrogen atom ([H]); 399.2
- C-H: O=NC([SiH3])C[C]1CCC1 + hydrogen atom ([H]); 410.3
- C-H: O=NC([SiH3])CC1[CH]CC1 + hydrogen atom ([H]); 420.6
- C-H: O=NC([SiH3])CC1C[CH]C1 + hydrogen atom ([H]); 418.9